## Reaction enthalpies from bond strengths (computed, isolated molecules, 298.15 K, bond dissociation enthalpies in kJ/mol, machine-learned potential, ±2 kJ/mol)

NS(=O)(=O)c1ccoc1 + CCl → C + NS(=O)(=O)c1cocc1Cl: ΔH -2.2 kJ/mol
  broken: H-C in NS(=O)(=O)c1ccoc1 509.2, C-Cl in CCl 349.7
  formed: H-C in C 438.0, C-Cl in NS(=O)(=O)c1cocc1Cl 423.1